**Acidities, computed (gas phase, 298.15 K, ±0.6 kcal/mol)**

**C=CC(N)CC(C=C)c1ccncc1**

ion formed,atom,deprotonation enthalpy (kcal/mol)
C=CC([NH-])CC(C=C)c1ccncc1,N,378.8

**C=CC(O)CC(C=C)CC(C)=O**

ion formed,atom,deprotonation enthalpy (kcal/mol)
C=CC(O)CC(C=C)CC([CH2-])=O,C,352.6
C=CC(O)CC(C=C)[CH-]C(C)=O,C,358.9
C=CC([O-])CC(C=C)CC(C)=O,O,361.6